Isomers, computed (gas phase, 298.15 K):

**C10H12S (±0.02 eV)**

isomer: ΔH relative to the lowest isomer listed (eV)
C#CCCCCc1cccs1: 1.252
CC#CCCCc1cccs1: 1.063
C(=C\C1CCC1)/c1cccs1: 0.782
C=CC/C=C/Cc1cccs1: 0.777
C=C(C)C/C=C/c1cccs1: 0.483
CS/C=C\Cc1ccccc1: 0.000

**C7H10O3 (±0.02 eV)**

C=C[C@@H]1C[C@@H](OC)OC1=O: 1.072
CC(=O)[C@@H]1C[C@@H](C)OC1=O: 0.000

**C9H18N2S (±0.01 eV)**

S[C@@]12CCCCC[C@@H]1CNCN2: 0.059
S[C@@]12CCCCC[C@H]1CNCN2: 0.000

**C12H14O3 (±0.011 eV)**

CO[C@@H]1COC(=O)[C@@H]1c1ccc(C)cc1: 0.020
CO[C@@H]1COC(=O)[C@H]1c1ccc(C)cc1: 0.000

**C8H10N4O2S2 (±0.011 eV)**

O=S(=O)(Nc1nccnn1)[C@@H]1C[C@@H]2CS[C@H]21: 1.615
O=S(=O)(Nc1nccnn1)[C@@H]1C[C@@H]2CS[C@@H]21: 0.100
O=S(=O)(Nc1nccnn1)[C@@H]1C[C@H]2CS[C@H]21: 0.000

**C3H4S (±0.009 eV)**

C=C=CS: 0.645
CC#CS: 0.578
C=CC=S: 0.000

**C15H23N5O (±0.04 eV)**

N[C@@]1(N(C#C[C@H]2CCNCCO2)c2cc[nH]c2)CCCN1: 1.934
C#CCCc1c(NC(C)=O)nc(N[C@@H]2CCCNC2)n1C: 0.000

**C4H6F3NOS2 (±0.009 eV)**

NCS[C@@H]1S[C@@H]1OC(F)(F)F: 0.084
NCS[C@@H]1S[C@H]1OC(F)(F)F: 0.000